## Calculated enthalpies of isomers of C16H29BN4O2Si (isolated molecules, 298.15 K, ±0.3 kcal/mol)

isomer                                                          ΔH relative to the lowest isomer listed (kcal/mol)
C[C@@]12CCCC[C@@H]1[C@@H](/N=C(\c1ncn(B(O)O)n1)[Si](C)(C)C)CC2  0.0
C[C@@]12CCCC[C@@H]1[C@H](/N=C(\c1ncn(B(O)O)n1)[Si](C)(C)C)CC2   0.0
C[C@@]12CCCC[C@@H]1[C@H](/N=C(/c1ncn(B(O)O)n1)[Si](C)(C)C)CC2   2.5
C[C@@]12CCCC[C@H]1[C@@H](/N=C(/c1ncn(B(O)O)n1)[Si](C)(C)C)CC2   4.1